## Computed isomers (isolated molecules, 298.15 K)

### C3H7NO3 (±0.014 eV)

| isomer | enthalpy above the lowest of these (eV) |
| --- | --- |
| COC(=O)[C@@H](N)O | 0.000 |
| CCCO[N+](=O)[O-] | 3.893 |

### C10H14N4O3S3 (±0.013 eV)

| isomer | enthalpy above the lowest of these (eV) |
| --- | --- |
| CS[C@@H]1[C@@H](S(N)(=O)=O)NC[C@@]1(S)OC#Cc1ccn[nH]1 | 0.000 |
| CS[C@@H]1[C@@H](S(N)(=O)=O)NC[C@]1(S)OC#Cc1ccn[nH]1 | 0.064 |
| CS[C@@H]1[C@H](S(N)(=O)=O)NC[C@@]1(S)OC#Cc1ccn[nH]1 | 0.221 |
| CS[C@@H]1[C@H](S(N)(=O)=O)NC[C@]1(S)OC#Cc1ccn[nH]1 | 0.294 |

### C13H11N5O2S (±0.04 eV)

| isomer | enthalpy above the lowest of these (eV) |
| --- | --- |
| N#CCc1c(C(N)=O)nsc1NC(=O)Nc1ccccc1 | 0.000 |
| O=C(Nc1ccccc1)c1nscc1OCn1cncn1 | 1.834 |
| CSc1cnoc1NC(=O)c1cc(C)cc2nncnc12 | 3.222 |
| C#Cc1ccc(NC(N)=O)cc1[C@@H](O)Sc1ccnnn1 | 3.897 |
| CSc1cc(/N=C/c2c(C)cc3cnnnc3c2O)no1 | 4.589 |

### C6H12BNO4S (±0.01 eV)

| isomer | enthalpy above the lowest of these (eV) |
| --- | --- |
| C=C[C@@H](N/C=C/S(C)(=O)=O)B(O)O | 0.000 |
| C=C[C@@H](N/C=C\S(C)(=O)=O)B(O)O | 0.047 |

### C17H18O (±0.012 eV)

| isomer | enthalpy above the lowest of these (eV) |
| --- | --- |
| COCc1cccc(/C=C/Cc2ccccc2)c1 | 0.000 |
| COCc1cccc(/C=C\Cc2ccccc2)c1 | 0.048 |

### C13H14N6OS (±0.013 eV)

| isomer | enthalpy above the lowest of these (eV) |
| --- | --- |
| C#C[C@@H](N)Nc1ncnc([C@H](N)C(=O)c2cc(C)cs2)n1 | 0.000 |
| C#C[C@@H](N)Nc1ncnc([C@@H](N)C(=O)c2cc(C)cs2)n1 | 0.002 |